Computed conformers of O=Cc1nccc(CCC[C@]23CCS[C@@H]2CCCO3)n1 (isolated molecules, atoms numbered as in the SMILES, hydrogens last, from a machine-learned potential, ±0.1 kcal/mol)

conformer	shape	ΔE (kcal/mol)
1	O1-C2-C3-N4 -176°; C6-C7-C8-C9 157°; C7-C8-C9-C10 -65°; C8-C9-C10-C11 175°; C9-C10-C11-C12 -70°; C10 on C11 axial; C12 on C11 equatorial; S14 on C15 equatorial	0.00
2	O1-C2-C3-N4 0°; C6-C7-C8-C9 -126°; C7-C8-C9-C10 59°; C8-C9-C10-C11 -179°; C9-C10-C11-C12 -75°; C10 on C11 axial; C12 on C11 equatorial; S14 on C15 equatorial	1.08
3	O1-C2-C3-N4 179°; C6-C7-C8-C9 -110°; C7-C8-C9-C10 -175°; C8-C9-C10-C11 -176°; C9-C10-C11-C12 -69°; C10 on C11 axial; C12 on C11 equatorial; S14 on C15 equatorial	1.68
4	O1-C2-C3-N4 179°; C6-C7-C8-C9 -75°; C7-C8-C9-C10 -57°; C8-C9-C10-C11 -169°; C9-C10-C11-C12 -66°; C10 on C11 axial; C12 on C11 equatorial; S14 on C15 equatorial	1.72
5	O1-C2-C3-N4 174°; C6-C7-C8-C9 -149°; C7-C8-C9-C10 83°; C8-C9-C10-C11 -72°; C9-C10-C11-C12 -57°; C10 on C11 axial; C12 on C11 equatorial; S14 on C15 equatorial	1.72